Dissociation curves of S=C=NCBr and ethane, CC, Br···C, calculated (isolated molecules, molecules kept rigid in the shapes that they have in contact, zero with the same shapes far apart, ±0.4 kJ/mol)

{"distance_angstrom": 3.66, "energy_kj_per_mol": -5.7}
{"distance_angstrom": 3.86, "energy_kj_per_mol": -10.8}
{"distance_angstrom": 4.06, "energy_kj_per_mol": -12.0}
{"distance_angstrom": 4.26, "energy_kj_per_mol": -11.4}
{"distance_angstrom": 4.46, "energy_kj_per_mol": -10.0}
{"distance_angstrom": 4.76, "energy_kj_per_mol": -7.7}
{"distance_angstrom": 5.06, "energy_kj_per_mol": -5.8}
{"distance_angstrom": 5.56, "energy_kj_per_mol": -3.5}
{"distance_angstrom": 6.06, "energy_kj_per_mol": -2.1}
{"distance_angstrom": 7.06, "energy_kj_per_mol": -0.8}
{"distance_angstrom": 8.06, "energy_kj_per_mol": -0.4}
{"distance_angstrom": 10.06, "energy_kj_per_mol": -0.1}